## Reaction enthalpies from bond strengths, computed (isolated molecules, 298.15 K, bond dissociation enthalpies in kcal/mol, ±0.4 kcal/mol)

CC(=O)CN + hydrogen fluoride (F) -> fluoromethane (CF) + NCC=O; broken C-C in CC(=O)CN 84.2, F-H in hydrogen fluoride (F) 136.3; formed C-F in fluoromethane (CF) 110.3, C-H in NCC=O 88.9; ΔH 220.5 - 199.2 = 21.3 kcal/mol

CC(=O)Cc1ccc(C#N)cc1 + hydrogen peroxide (OO) -> N#Cc1ccc(CC(=O)CO)cc1 + water (O); broken C-H in CC(=O)Cc1ccc(C#N)cc1 96.4, O-O in hydrogen peroxide (OO) 50.1; formed C-O in N#Cc1ccc(CC(=O)CO)cc1 89.7, H-O in water (O) 118.6; ΔH 146.5 - 208.3 = -61.8 kcal/mol

acetyl chloride (CC(=O)Cl) + hydrogen chloride (Cl) -> chlorine (ClCl) + acetaldehyde (CC=O); broken Cl-C in acetyl chloride (CC(=O)Cl) 84.2, Cl-H in hydrogen chloride (Cl) 103.0; formed Cl-Cl in chlorine (ClCl) 57.8, C-H in acetaldehyde (CC=O) 89.1; ΔH 187.2 - 146.9 = 40.3 kcal/mol